**Bonds broken and formed (calculated, gas phase, 298.15 K, bond dissociation enthalpies in kcal/mol, from a machine-learned potential, ±0.6 kcal/mol)**

CC(=O)CNc1ccccc1 + hydrogen fluoride, F -> FCNc1ccccc1 + acetaldehyde, CC=O; broken C-C in CC(=O)CNc1ccccc1 75.7, F-H in hydrogen fluoride, F 136.3; formed C-F in FCNc1ccccc1 109.3, C-H in acetaldehyde, CC=O 89.1; ΔH 212.0 - 198.4 = 13.6 kcal/mol

CC(=O)NCNc1cccc(-c2ccccc2)c1 + hydrogen fluoride, F -> fluorobenzene, Fc1ccccc1 + CC(=O)NCNc1ccccc1; broken C-C in CC(=O)NCNc1cccc(-c2ccccc2)c1 116.7, F-H in hydrogen fluoride, F 136.3; formed C-F in fluorobenzene, Fc1ccccc1 126.6, C-H in CC(=O)NCNc1ccccc1 112.3; ΔH 253.0 - 238.9 = 14.1 kcal/mol